**Geometry, calculated (isolated molecules, Å, at the energy minimum)**

36
C11H23NO
H -0.915 -1.413 -1.725
C -2.294 -0.082 -0.784
H 1.998 2.456 0.294
H -3.053 -0.251 -1.545
H 1.130 0.499 0.635
C 1.159 3.149 0.297
C 0.601 -2.109 0.561
C -0.238 -3.284 1.062
H 0.782 -2.891 -1.467
C 0.041 2.722 -0.649
O -1.628 1.112 -1.138
H -0.837 -3.732 0.271
H -1.446 4.022 0.226
H -2.782 0.038 0.191
H 0.883 0.171 -1.092
H 2.068 -3.392 -0.374
H -0.554 4.748 -1.111
H -1.894 -2.139 -0.435
H 2.298 -0.986 1.369
N -0.303 -0.970 0.270
C 1.423 -2.557 -0.652
H -1.060 1.556 0.789
H 0.988 -1.286 2.523
H 0.464 2.546 -1.643
C 0.381 0.260 -0.114
H 1.538 4.129 0.009
C 1.550 -1.709 1.691
H 0.786 3.227 1.320
C -1.334 -1.251 -0.721
C -0.604 1.417 -0.203
C -1.007 3.823 -0.754
H -1.808 3.542 -1.434
H 2.062 -1.755 -1.021
H 0.421 -4.061 1.448
H -0.900 -2.958 1.864
H 2.085 -2.591 2.043

Structure: CC(C)[C@@H]1CN(C(C)(C)C)CCO1